## Bond lengths and angles of COC[C@H](C)Br, computed (gas phase, atoms numbered as in the SMILES, hydrogens last)

bond: length (Å)
C1-O2: 1.410
O2-C3: 1.409
C3-C4: 1.513
C4-C5: 1.510
C4-Br6: 1.955

angle: value (degrees)
C1-O2-C3: 111.4
O2-C3-C4: 107.3
C3-C4-C5: 113.4
C3-C4-Br6: 107.0
C5-C4-Br6: 110.0